Calculated electron affinities of radicals (gas phase, 298.15 K, ±0.4 kcal/mol):

radical	anion	electron affinity (kcal/mol)
[O]Nc1ccc[nH]1	[O-]Nc1ccc[nH]1	21.5
O[N]c1ccc[nH]1	O[N-]c1ccc[nH]1	17.4
ONC1=CC=C[N]1	ONc1ccc[n-]1	45.9